Conformers (calculated, isolated molecules, atoms numbered as in the SMILES, hydrogens last, machine-learned potential, ±0.4 kJ/mol)

**C#C[C@H]1C[C@H]1N(C)CS(C)(=O)=O**

conformer: shape | relative energy (kJ/mol)
1: C4-C5-N6-C7 155°; C5-N6-C8-S9 146°; N6-C8-S9-C10 -57° | 0.00
2: C4-C5-N6-C7 -83°; C5-N6-C8-S9 59°; N6-C8-S9-C10 -91° | 3.41
3: C4-C5-N6-C7 -80°; C5-N6-C8-S9 75°; N6-C8-S9-C10 -166° | 4.62
4: C4-C5-N6-C7 -79°; C5-N6-C8-S9 72°; N6-C8-S9-C10 89° | 5.23
5: C4-C5-N6-C7 151°; C5-N6-C8-S9 -72°; N6-C8-S9-C10 -88° | 5.29

**C#C[C@H]1C[C@H]1NS(=O)(=O)[C@H]1CC[C@H](O)[C@@]2(OC)c3nnsc3[C@H]12**

1: C4-C5-N6-S7 -162°; C5-N6-S7-O8 147°; N6-S7-C10-C11 176°; C12-C13-O14-H36 -70°; C13-C15-O16-C17 173°; S7 on C10 equatorial; O14 on C13 equatorial; O16 on C15 axial; C18 on C15 equatorial; C22 on C23 equatorial | 0.00
2: C4-C5-N6-S7 -66°; C5-N6-S7-O8 31°; N6-S7-C10-C11 -176°; C12-C13-O14-H36 61°; C13-C15-O16-C17 91°; S7 on C10 equatorial; O14 on C13 equatorial; O16 on C15 axial; C18 on C15 equatorial; C22 on C23 equatorial | 2.44
3: C4-C5-N6-S7 -68°; C5-N6-S7-O8 29°; N6-S7-C10-C11 -178°; C12-C13-O14-H36 64°; C13-C15-O16-C17 91°; S7 on C10 equatorial; O14 on C13 equatorial; O16 on C15 axial; C18 on C15 equatorial; C22 on C23 equatorial | 2.45
4: C4-C5-N6-S7 165°; C5-N6-S7-O8 9°; N6-S7-C10-C11 -179°; C12-C13-O14-H36 -63°; C13-C15-O16-C17 102° | 3.69
5: C4-C5-N6-S7 -93°; C5-N6-S7-O8 41°; N6-S7-C10-C11 175°; C12-C13-O14-H36 170°; C13-C15-O16-C17 89°; S7 on C10 equatorial; O14 on C13 equatorial; O16 on C15 axial; C18 on C15 equatorial; C22 on C23 equatorial | 5.06